# Acidities (calculated, isolated molecules, 298.15 K, ±0.6 kcal/mol)

## Cc1cccc(N(C=NO)OC(F)F)c1

ion formed: atom; deprotonation enthalpy (kcal/mol)
Cc1cccc(N(C=N[O-])OC(F)F)c1: O; 343.5

## Cc1cccc(NC(=O)C2OCCCC3CCCC32)c1

Cc1cccc([N-]C(=O)C2OCCCC3CCCC32)c1: N; 348.9
Cc1cccc(NC(=O)[C-]2OCCCC3CCCC23)c1: C; 366.7

## Cc1cccc(NN)c1

Cc1cccc([N-]N)c1: N; 363.1
Cc1cccc(N[NH-])c1: N; 381.0

## Cc1cccc(P(C)C(C)O)c1C(C)C

Cc1cccc(P(C)C(C)[O-])c1C(C)C: O; 362.1